Computed enthalpies of homolysis (isolated molecules, 298.15 K, some bonds left out, machine-learned potential, ±0.5 kcal/mol)

C1=CC(C2CO2)CC1:

bond	radicals formed	enthalpy of homolysis (kcal/mol)
C-C	[CH]1C=CCC1 + [CH]1CO1	80.7
C-H	C1=C[C](C2CO2)CC1 + hydrogen atom ([H])	81.7
C-H	[CH]1C=CC(C2CO2)C1 + hydrogen atom ([H])	84.5
C-H	[CH]1CC=CC1C1CO1 + hydrogen atom ([H])	97.2
C-H	C1=CC([C]2CO2)CC1 + hydrogen atom ([H])	102.6
C-H	[CH]1OC1C1C=CCC1 + hydrogen atom ([H])	103.7
C-H	[C]1=CC(C2CO2)CC1 + hydrogen atom ([H])	113.8
C-H	[C]1=CCCC1C1CO1 + hydrogen atom ([H])	114.2

C1=CCCC1:

bond	radicals formed	enthalpy of homolysis (kcal/mol)
C-H	[CH]1C=CCC1 + hydrogen atom ([H])	84.2
C-H	[CH]1CC=CC1 + hydrogen atom ([H])	96.6
C-H	[C]1=CCCC1 + hydrogen atom ([H])	113.8

C=C(C)C1=CCCC1:

bond	radicals formed	enthalpy of homolysis (kcal/mol)
C-H	C=C(C)C1=C[CH]CC1 + hydrogen atom ([H])	79.5
C-H	C=C(C)C1=CCC[CH]1 + hydrogen atom ([H])	87.5
C-H	[CH2]C(=C)C1=CCCC1 + hydrogen atom ([H])	90.8
C-C	C=[C]C1=CCCC1 + methyl radical ([CH3])	92.8
C-H	C=C(C)C1=CC[CH]C1 + hydrogen atom ([H])	96.7
C-H	[CH]=C(C)C1=CCCC1 + hydrogen atom ([H])	112.2
C-H	C=C(C)C1=[C]CCC1 + hydrogen atom ([H])	113.6
C-C	C=[C]C + [C]1=CCCC1	117.8

C=CCC1=CCCC1:

bond	radicals formed	enthalpy of homolysis (kcal/mol)
C-H	C=C[CH]C1=CCCC1 + hydrogen atom ([H])	75.6
C-H	C=CCC1=C[CH]CC1 + hydrogen atom ([H])	84.3
C-H	C=CCC1=CCC[CH]1 + hydrogen atom ([H])	85.3
C-C	vinyl radical ([CH]=C) + [CH2]C1=CCCC1	85.9
C-C	allyl radical ([CH2]C=C) + [C]1=CCCC1	90.5
C-H	C=CCC1=CC[CH]C1 + hydrogen atom ([H])	96.7
C-H	C=[C]CC1=CCCC1 + hydrogen atom ([H])	108.0
C-H	[CH]=CCC1=CCCC1 + hydrogen atom ([H])	111.2
C-H	C=CCC1=[C]CCC1 + hydrogen atom ([H])	114.0

CC#CC1C=CCC1:

bond	radicals formed	enthalpy of homolysis (kcal/mol)
C-H	CC#C[C]1C=CCC1 + hydrogen atom ([H])	75.5
C-H	CC#CC1C=C[CH]C1 + hydrogen atom ([H])	85.0
C-H	[CH2]C#CC1C=CCC1 + hydrogen atom ([H])	90.7
C-H	CC#CC1[CH]CC=C1 + hydrogen atom ([H])	98.2
C-C	[C]#CC + [CH]1C=CCC1	107.9
C-H	CC#CC1C=[C]CC1 + hydrogen atom ([H])	113.7
C-H	CC#CC1[C]=CCC1 + hydrogen atom ([H])	114.9
C-C	methyl radical ([CH3]) + [C]#CC1C=CCC1	125.1

CC(=O)C1CCC=C1S:

bond	radicals formed	enthalpy of homolysis (kcal/mol)
C-C	acetyl radical (C[C]=O) + SC1=CCC[CH]1	69.3
C-H	CC(=O)[C]1CCC=C1S + hydrogen atom ([H])	77.2
S-H	CC(=O)C1CCC=C1[S] + hydrogen atom ([H])	78.2
C-C	methyl radical ([CH3]) + O=[C]C1CCC=C1S	85.0
C-S	CC(=O)C1[C]=CCC1 + sulfanyl radical ([SH])	91.2
C-H	[CH2]C(=O)C1CCC=C1S + hydrogen atom ([H])	96.2
C-H	CC(=O)C1[CH]CC=C1S + hydrogen atom ([H])	97.0
C-H	CC(=O)C1CC[C]=C1S + hydrogen atom ([H])	115.1

CC(=O)CC1=CCCC1:

bond	radicals formed	enthalpy of homolysis (kcal/mol)
C-C	acetyl radical (C[C]=O) + [CH2]C1=CCCC1	68.9
C-H	CC(=O)[CH]C1=CCCC1 + hydrogen atom ([H])	80.5
C-H	CC(=O)CC1=C[CH]CC1 + hydrogen atom ([H])	84.0
C-C	methyl radical ([CH3]) + O=[C]CC1=CCCC1	84.2
C-H	CC(=O)CC1=CCC[CH]1 + hydrogen atom ([H])	85.2
C-H	[CH2]C(=O)CC1=CCCC1 + hydrogen atom ([H])	96.1
C-H	CC(=O)CC1=CC[CH]C1 + hydrogen atom ([H])	96.8
C-C	[CH2]C(C)=O + [C]1=CCCC1	99.4
C-H	CC(=O)CC1=[C]CCC1 + hydrogen atom ([H])	113.9

CC(=O)CC1C=CCC1:

bond	radicals formed	enthalpy of homolysis (kcal/mol)
C-C	[CH2]C(C)=O + [CH]1C=CCC1	68.5
C-H	CC(=O)C[C]1C=CCC1 + hydrogen atom ([H])	82.8
C-C	acetyl radical (C[C]=O) + [CH2]C1C=CCC1	84.1
C-H	CC(=O)CC1C=C[CH]C1 + hydrogen atom ([H])	84.3
C-C	methyl radical ([CH3]) + O=[C]CC1C=CCC1	84.3
C-H	CC(=O)[CH]C1C=CCC1 + hydrogen atom ([H])	92.0
C-H	[CH2]C(=O)CC1C=CCC1 + hydrogen atom ([H])	96.4
C-H	CC(=O)CC1[CH]CC=C1 + hydrogen atom ([H])	97.0
C-H	CC(=O)CC1[C]=CCC1 + hydrogen atom ([H])	113.7
C-H	CC(=O)CC1C=[C]CC1 + hydrogen atom ([H])	113.7